Conformers, computed (gas phase, atoms numbered as in the SMILES, hydrogens last, ±0.004 eV)

Nc1ccc(/N=C\C=C/[SiH3])cc1

conformer,shape,relative energy (eV)
1,H13-N1-C2-C3 -155°; C4-C5-N6-C7 -129°; N6-C7-C8-C9 -176°,0.000
2,H13-N1-C2-C3 27°; C4-C5-N6-C7 55°; N6-C7-C8-C9 -175°,0.000
3,H13-N1-C2-C3 -157°; C4-C5-N6-C7 -134°; N6-C7-C8-C9 -170°,0.001
4,H13-N1-C2-C3 154°; C4-C5-N6-C7 99°; N6-C7-C8-C9 -179°,0.026
5,H13-N1-C2-C3 -28°; C4-C5-N6-C7 -93°; N6-C7-C8-C9 180°,0.027

Nc1ccc(/N=C\C=C\[SiH3])cc1

conformer,shape,relative energy (eV)
1,H13-N1-C2-C3 -28°; C4-C5-N6-C7 -130°; N6-C7-C8-C9 -176°,0.000
2,H13-N1-C2-C3 156°; C4-C5-N6-C7 -129°; N6-C7-C8-C9 -177°,0.005
3,H13-N1-C2-C3 -28°; C4-C5-N6-C7 91°; N6-C7-C8-C9 -180°,0.030

O=C(O)/C=C/C=N/Br

conformer,shape,relative energy (eV)
1,O1-C2-O3-H9 0°; O1-C2-C4-C5 0°; C4-C5-C6-N7 180°,0.000
2,O1-C2-O3-H9 0°; O1-C2-C4-C5 180°; C4-C5-C6-N7 180°,0.006
3,O1-C2-O3-H9 0°; O1-C2-C4-C5 0°; C4-C5-C6-N7 -1°,0.105
4,O1-C2-O3-H9 0°; O1-C2-C4-C5 -178°; C4-C5-C6-N7 -1°,0.128
5,O1-C2-O3-H9 180°; O1-C2-C4-C5 0°; C4-C5-C6-N7 180°,0.255

O=C(O)/C=C\C=N\Br

conformer,shape,relative energy (eV)
1,O1-C2-O3-H9 0°; O1-C2-C4-C5 -1°; C4-C5-C6-N7 180°,0.000
2,O1-C2-O3-H9 0°; O1-C2-C4-C5 -180°; C4-C5-C6-N7 180°,0.062
3,O1-C2-O3-H9 180°; O1-C2-C4-C5 180°; C4-C5-C6-N7 1°; hydrogen bond O3-H···N7 1.70 Å,0.232
4,O1-C2-O3-H9 -180°; O1-C2-C4-C5 0°; C4-C5-C6-N7 -180°,0.246
5,O1-C2-O3-H9 2°; O1-C2-C4-C5 -27°; C4-C5-C6-N7 -65°,0.284